## Isomers (calculated, gas phase, 298.15 K, machine-learned potential, ±0.9 kJ/mol)

### C11H18F5NO

isomer: enthalpy above the lowest of these (kJ/mol)
CC(C)[C@@H]1OC(F)(F)C[C@H](N(C)CC(F)F)[C@@H]1F: 0
CC(C)[C@@H]1OC(F)(F)C[C@H](N(C)CC(F)F)[C@H]1F: 0
CC(C)[C@@H]1OC(F)(F)C[C@@H](N(C)CC(F)F)[C@H]1F: 6

### C10H18O

CO[C@@H]1CCC[C@H](C2CC2)C1: 0
CO[C@@H]1CCC[C@@H](C2CC2)C1: 0

### C8H18OSi

C[C@@H]1CCO[C@H]1[Si](C)(C)C: 0
C[C@@H]1CCO[C@@H]1[Si](C)(C)C: 6

### C11H13ClO

COC/C=C/Cc1ccc(Cl)cc1: 0
COC/C=C\Cc1ccc(Cl)cc1: 5